## Calculated reaction enthalpies from bond strengths (gas phase, 298.15 K, bond dissociation enthalpies in kcal/mol, machine-learned potential, ±0.5 kcal/mol)

N#Cc1ccc(Cl)[nH]1 + chloromethane, CCl -> methane, C + N#Cc1cc(Cl)c(Cl)[nH]1; broken H-C in N#Cc1ccc(Cl)[nH]1 121.5, C-Cl in chloromethane, CCl 83.6; formed H-C in methane, C 104.7, C-Cl in N#Cc1cc(Cl)c(Cl)[nH]1 101.4; ΔH 205.1 - 206.1 = -1.0 kcal/mol